**Torsional profiles of C[Si](C)(C)[C@@H]1COC(=O)[C@@H]1[C@@H]1CO1 (computed, isolated molecules, the rest relaxed at each angle, atoms numbered as in the SMILES, hydrogens last, from a machine-learned potential, ±0.1 kcal/mol)**

| C1-Si2-C5-C6 angle (degrees) | energy (kcal/mol) |
| --- | --- |
| 0 | 2.6 |
| 30 | 1.0 |
| 60 | 0.1 |
| 90 | 1.6 |
| 120 | 2.7 |
| 150 | 1.3 |
| 180 | 0.0 |
| 210 | 1.4 |
| 240 | 2.7 |
| 270 | 1.1 |
| 300 | 0.1 |
| 330 | 1.6 |